Enthalpies of isomers, computed (gas phase, 298.15 K)

C6H7F3N4O3 (±0.3 kcal/mol)

isomer: ΔH relative to the lowest isomer listed (kcal/mol)
CC(=O)[C@H](O)[C@H](OC(F)(F)F)n1ncnn1: 1.5
CC(=O)[C@H](O)[C@@H](OC(F)(F)F)n1ncnn1: 0.0

C12H20F3NO3 (±0.3 kcal/mol)

CO[C@H]1CCO[C@H]2CCC[C@]2(OC(F)(F)F)[C@H]1CN: 3.8
CO[C@H]1CCO[C@@H]2CCC[C@]2(OC(F)(F)F)[C@H]1CN: 1.0
CO[C@H]1CCO[C@H]2CCC[C@@]2(OC(F)(F)F)[C@@H]1CN: 1.5
CO[C@H]1CCO[C@H]2CCC[C@@]2(OC(F)(F)F)[C@H]1CN: 0.0

C6H11NO2 (±0.19 kcal/mol)

N[C@H](C[C@H]1CO1)[C@H]1CO1: 0.3
N[C@H](C[C@@H]1CO1)[C@@H]1CO1: 0.5
N[C@H](C[C@H]1CO1)[C@@H]1CO1: 0.0
N[C@H](C[C@@H]1CO1)[C@H]1CO1: 0.4

C11H13N7O2 (±0.3 kcal/mol)

O=C(Nc1c[nH]nn1)[C@]12OCCC[C@H]1Nc1nc[nH]c12: 0.0
O=C(Nc1c[nH]nn1)[C@]12OCCC[C@@H]1Nc1nc[nH]c12: 5.6

C10H22BNO4Si (±0.7 kcal/mol)

CNC[Si](C)(C)C[C@H]1C[C@H]1C(=O)OCB(O)O: 32.9
CNC(=O)[C@H]1OCC[C@@H]([Si](C)(C)C)[C@H]1B(O)O: 0.0

C8H10O4 (±0.2 kcal/mol)

O=C(O)C/C=C(\C(=O)O)C1CC1: 0.0
O=C(O)C/C=C(/C(=O)O)C1CC1: 0.7

C7H15BFNO5S (±0.3 kcal/mol)

CN[C@H]1O[C@H](B(O)O)[C@@H](S(C)(=O)=O)C[C@H]1F: 3.8
CN[C@H]1O[C@H](B(O)O)[C@H](S(C)(=O)=O)C[C@@H]1F: 3.3
CN[C@H]1O[C@H](B(O)O)[C@H](S(C)(=O)=O)C[C@H]1F: 0.8
CN[C@H]1O[C@H](B(O)O)[C@@H](S(C)(=O)=O)C[C@@H]1F: 0.0

C5H11FN2O3S (±0.5 kcal/mol)

CS(=O)(=O)CNC(=O)[C@H](N)CF: 0.0
CS(=O)(=O)[C@H](N)C(=O)NCCF: 0.7